**Calculated electron affinities of radicals (gas phase, 298.15 K, from a machine-learned potential, ±0.02 eV)**

| radical | anion | electron affinity (eV) |
| --- | --- | --- |
| C=CO[C](C=CC(=C)C)S(C)=O | C=CO[C-](C=CC(=C)C)S(C)=O | 1.838 |
| C=CO[C](C=CC(=C)C)S(C)(=O)=O | C=CO[C-](C=CC(=C)C)S(C)(=O)=O | 2.099 |
| [CH2]S(=O)C(C=CC(=C)C)OC=C | C=COC(C=CC(=C)C)S([CH2-])=O | 2.129 |
| [CH2]S(=O)(=O)C(C=CC(=C)C)OC=C | C=COC(C=CC(=C)C)S([CH2-])(=O)=O | 2.452 |